# Conformers (calculated, gas phase, atoms numbered as in the SMILES, hydrogens last, ±0.1 kcal/mol)

## CC(C)(C)CC[C@@H]1CCN[C@H](CCO)[C@H](C(=O)O)C1

| conformer | shape | energy above the lowest (kcal/mol) |
| --- | --- | --- |
| 1 | C1-C2-C5-C6 -63°; C2-C5-C6-C7 176°; C5-C6-C7-C8 -167°; N10-C11-C12-C13 171°; C11-C12-C13-O14 59°; hydrogen bond O14-H···O17 2.15 Å; hydrogen bond O18-H···N10 1.92 Å | 0.00 |
| 2 | C1-C2-C5-C6 -58°; C2-C5-C6-C7 -177°; C5-C6-C7-C8 -164°; N10-C11-C12-C13 159°; C11-C12-C13-O14 57°; hydrogen bond O14-H···O17 2.05 Å | 2.53 |
| 3 | C1-C2-C5-C6 -62°; C2-C5-C6-C7 178°; C5-C6-C7-C8 62°; N10-C11-C12-C13 164°; C11-C12-C13-O14 71°; hydrogen bond O18-H···O14 1.80 Å | 3.18 |
| 4 | C1-C2-C5-C6 164°; C2-C5-C6-C7 69°; C5-C6-C7-C8 177°; N10-C11-C12-C13 63°; C11-C12-C13-O14 -69°; hydrogen bond O14-H···N10 1.97 Å | 3.26 |
| 5 | C1-C2-C5-C6 67°; C2-C5-C6-C7 -168°; C5-C6-C7-C8 -61°; N10-C11-C12-C13 171°; C11-C12-C13-O14 -172° | 4.26 |

## CC(C)(C)CC[C@@H]1O[C@@](C)(C#N)CCCS1

| conformer | shape | energy above the lowest (kcal/mol) |
| --- | --- | --- |
| 1 | C1-C2-C5-C6 -61°; C2-C5-C6-C7 -178°; C5-C6-C7-O8 -64° | 0.00 |
| 2 | C1-C2-C5-C6 62°; C2-C5-C6-C7 -180°; C5-C6-C7-O8 -67° | 0.31 |
| 3 | C1-C2-C5-C6 179°; C2-C5-C6-C7 175°; C5-C6-C7-O8 -173° | 0.67 |
| 4 | C1-C2-C5-C6 53°; C2-C5-C6-C7 -94°; C5-C6-C7-O8 -68° | 0.72 |
| 5 | C1-C2-C5-C6 63°; C2-C5-C6-C7 -176°; C5-C6-C7-O8 55° | 1.09 |